Geometry, computed (gas phase, Å, at the energy minimum):

CN(C)c1cc(Cc2ccccc2)nc(F)n1, C13H14FN3

Rotational constants (GHz): 0.749, 0.289, 0.225

31
CN(C)c1cc(Cc2ccccc2)nc(F)n1 C13H14FN3
H 1.8175 -0.4195 2.4547
H 2.6636 3.7370 -0.0758
C 3.2800 0.7626 1.4202
C 0.9511 1.3773 1.6682
C -2.0726 -2.5306 -2.6641
C 1.2055 2.5453 0.9513
C -3.1790 -0.8518 0.8396
H -3.1078 -2.4178 -2.3661
C 2.0030 0.4903 1.8979
H 0.2249 -0.0013 -0.3170
N -2.8621 -1.3675 -0.3268
C -0.7718 -0.2508 0.0035
C -1.6340 -1.0574 -0.7732
H 0.8175 -1.8762 -1.8052
H 0.3608 -0.2989 -2.4720
C 0.0971 -1.3550 -2.4411
H 0.1746 -1.7532 -3.4486
H -1.9825 -2.3828 -3.7382
N -2.4908 -0.0937 1.6557
C 2.4818 2.8236 0.4729
H -1.7452 -3.5440 -2.4179
N -1.2645 -1.5359 -1.9838
C -0.4352 1.0588 2.1483
H -1.0009 1.9755 2.3228
C -1.2507 0.2030 1.2115
H 0.3973 3.2423 0.7694
F -4.4009 -1.1607 1.2558
H 4.5153 2.1464 0.3371
H 4.0856 0.0671 1.6096
H -0.3999 0.5372 3.1064
C 3.5223 1.9309 0.7048

CN(C)c1nc(C=O)cc(C(N)=O)n1, C8H10N4O2

Rotational constants (GHz): 0.729, 0.636, 0.341

24
CN(C)c1nc(C=O)cc(C(N)=O)n1 C8H10N4O2
C -1.1289 -0.2858 -1.8817
H 0.2839 0.0274 2.9838
C -1.7802 -2.3832 -0.6890
H 2.1126 2.3750 0.3524
H -2.0863 -3.9345 0.5887
N -0.2349 -0.7780 0.2811
N -1.6052 -3.0649 0.4607
C 0.4537 0.3762 0.2011
C 1.2207 -0.1192 2.4398
O -1.0948 1.7133 -3.9657
C -1.0044 -1.0894 -0.7607
C -0.3921 0.8900 -1.8448
O -2.4897 -2.7424 -1.6084
H 2.0487 0.1730 3.0798
N 1.2782 0.6815 1.2333
C -0.4365 1.8755 -2.9687
H -0.9992 -2.6865 1.1653
N 0.3907 1.2409 -0.8291
H 2.7367 1.9589 1.9576
H 1.3141 -1.1730 2.1969
H 0.1866 2.7693 -2.8073
H 1.1426 2.7177 1.7888
H -1.7616 -0.5537 -2.7116
C 1.8455 2.0120 1.3375

CN(C)c1nc(Cl)cc(C(=O)O)n1, C7H8ClN3O2

Rotational constants (GHz): 0.718, 0.637, 0.339

21
CN(C)c1nc(Cl)cc(C(=O)O)n1 C7H8ClN3O2
H -0.3958 -1.9168 1.6471
H -1.0951 2.0964 1.8928
C 1.5837 -1.5009 -2.3208
H -1.9218 -1.6495 0.7980
H -1.3885 0.9273 3.1933
C -1.2707 -1.2743 1.5890
C -1.5305 1.1348 2.1339
H 2.1002 1.1702 -2.6820
C -0.1149 0.3928 0.2813
N 0.1667 1.6916 0.0336
N -0.8816 0.1022 1.3501
C 0.9389 1.9342 -0.9968
N 0.3233 -0.6386 -0.4631
C 1.1058 -0.3299 -1.4980
H 0.5826 -2.4801 -1.1052
C 1.4703 0.9562 -1.8358
O 2.2991 -1.3787 -3.2752
H -2.6011 1.1643 1.9218
Cl 1.3001 3.5905 -1.3148
H -1.8035 -1.3137 2.5347
O 1.1326 -2.6778 -1.8840

CN(C)c1nc(O)cc(F)n1, C6H8FN3O

Rotational constants (GHz): 1.548, 0.958, 0.597

19
CN(C)c1nc(O)cc(F)n1 C6H8FN3O
C 0.3280 -2.0988 0.6270
F 1.1479 -0.0460 3.3874
H -0.0432 3.0671 -1.2656
H 0.3928 2.6482 0.4026
N 0.4902 0.5097 1.3320
H -0.2970 -0.2449 -2.4462
C -0.2840 2.4332 -0.4151
N 0.0148 -1.1891 -0.2804
C 0.1232 0.0956 0.1055
C -0.7357 0.6783 -2.0872
H 0.9813 -2.5532 2.6514
H -1.3050 2.6534 -0.0912
N -0.1435 1.0485 -0.8187
H -1.8172 0.5399 -2.0033
C 0.7378 -1.8023 1.9212
O 0.2321 -3.3843 0.2621
C 0.7819 -0.4477 2.1749
H -0.0647 -3.3822 -0.6550
H -0.5396 1.4745 -2.8015

COC(=O)c1cc(C(C)C)nc(Br)n1, C9H11BrN2O2

Rotational constants (GHz): 0.514, 0.371, 0.226

25
COC(=O)c1cc(C(C)C)nc(Br)n1 C9H11BrN2O2
C -0.5241 0.0580 0.2640
H -0.3144 3.3299 4.0165
Br 3.7652 0.5791 -1.0711
C 0.0475 -0.8041 -0.6672
C 0.2762 1.0748 0.7583
H -1.7164 -1.9367 -0.8590
C -0.7108 -1.9465 -1.2842
H 0.9713 -3.2939 -1.3545
C 0.0144 3.8665 3.1308
H 0.8283 4.5409 3.3663
H -1.2918 -0.8189 -3.0533
O 0.5482 2.9484 2.1676
C -0.8047 -1.7592 -2.7971
H -1.5449 -0.0451 0.5981
N 1.3195 -0.6432 -1.0571
H -0.8274 4.4068 2.7063
C 1.9757 0.3657 -0.5091
H 0.0319 -3.4188 0.1361
H -0.6034 -4.1007 -1.3646
H 0.1936 -1.7579 -3.2321
N 1.5449 1.2463 0.3787
C -0.0359 -3.2731 -0.9415
O -1.4539 1.9304 2.1440
C -0.3126 2.0250 1.7636
H -1.3763 -2.5738 -3.2396